Computed effects of one substituent (gas phase, 298.15 K, machine-learned potential, ±2 kJ/mol)

Bond dissociation enthalpy:

{"substituent": "4-aminophenyl", "molecule": "C=CC(OC(C)=O)c1ccc(N)cc1", "product": "[CH]=C + CC(=O)O[CH]c1ccc(N)cc1", "bond_dissociation_enthalpy_kj_per_mol": 365.2}
{"substituent": "propargyl", "molecule": "C#CCC(C=C)OC(C)=O", "product": "C#CC[CH]OC(C)=O + [CH]=C", "bond_dissociation_enthalpy_kj_per_mol": 419.1}
{"substituent": "4-methylphenyl", "molecule": "C=CC(OC(C)=O)c1ccc(C)cc1", "product": "[CH]=C + CC(=O)O[CH]c1ccc(C)cc1", "bond_dissociation_enthalpy_kj_per_mol": 365.0}
{"substituent": "4-nitrophenyl", "molecule": "C=CC(OC(C)=O)c1ccc([N+](=O)[O-])cc1", "product": "[CH]=C + CC(=O)O[CH]c1ccc([N+](=O)[O-])cc1", "bond_dissociation_enthalpy_kj_per_mol": 359.1}
{"substituent": "allyl", "molecule": "C=CCC(C=C)OC(C)=O", "product": "C=CC[CH]OC(C)=O + [CH]=C", "bond_dissociation_enthalpy_kj_per_mol": 416.4}
{"substituent": "methyl", "molecule": "C=CC(C)OC(C)=O", "product": "[CH]=C + C[CH]OC(C)=O", "bond_dissociation_enthalpy_kj_per_mol": 413.1}
{"substituent": "benzyl", "molecule": "C=CC(Cc1ccccc1)OC(C)=O", "product": "[CH]=C + CC(=O)O[CH]Cc1ccccc1", "bond_dissociation_enthalpy_kj_per_mol": 417.5}
{"substituent": "cyano", "molecule": "C=CC(C#N)OC(C)=O", "product": "[CH]=C + CC(=O)O[CH]C#N", "bond_dissociation_enthalpy_kj_per_mol": 380.5}

Deprotonation enthalpy:

{"substituent": "methoxy", "molecule": "COCC(=O)c1cccc([N+](=O)[O-])c1", "product": "CO[CH-]C(=O)c1cccc([N+](=O)[O-])c1", "deprotonation_enthalpy_kj_per_mol": 1453.8}
{"substituent": "methyl", "molecule": "CCC(=O)c1cccc([N+](=O)[O-])c1", "product": "C[CH-]C(=O)c1cccc([N+](=O)[O-])c1", "deprotonation_enthalpy_kj_per_mol": 1469.9}
{"substituent": "tert-butyl", "molecule": "CC(C)(C)CC(=O)c1cccc([N+](=O)[O-])c1", "product": "CC(C)(C)[CH-]C(=O)c1cccc([N+](=O)[O-])c1", "deprotonation_enthalpy_kj_per_mol": 1453.9}
{"substituent": "dimethylamino", "molecule": "CN(C)CC(=O)c1cccc([N+](=O)[O-])c1", "product": "CN(C)[CH-]C(=O)c1cccc([N+](=O)[O-])c1", "deprotonation_enthalpy_kj_per_mol": 1458.5}
{"substituent": "vinyl", "molecule": "C=CCC(=O)c1cccc([N+](=O)[O-])c1", "product": "C=C[CH-]C(=O)c1cccc([N+](=O)[O-])c1", "deprotonation_enthalpy_kj_per_mol": 1413.5}
{"substituent": "mercapto", "molecule": "O=C(CS)c1cccc([N+](=O)[O-])c1", "product": "O=C([CH-]S)c1cccc([N+](=O)[O-])c1", "deprotonation_enthalpy_kj_per_mol": 1418.2}
{"substituent": "acetamido", "molecule": "CC(=O)NCC(=O)c1cccc([N+](=O)[O-])c1", "product": "CC(=O)N[CH-]C(=O)c1cccc([N+](=O)[O-])c1", "deprotonation_enthalpy_kj_per_mol": 1410.8}
{"substituent": "methylthio", "molecule": "CSCC(=O)c1cccc([N+](=O)[O-])c1", "product": "CS[CH-]C(=O)c1cccc([N+](=O)[O-])c1", "deprotonation_enthalpy_kj_per_mol": 1430.8}